Bond dissociation enthalpies of CS(=O)(=O)c1cnc(Cc2ccccc2)cn1, computed (gas phase, 298.15 K, ±3 kJ/mol)

bond: radicals formed | bond dissociation enthalpy (kJ/mol)
- C-S: [CH3] + O=[S](=O)c1cnc(Cc2ccccc2)cn1 | 305.6
- C-S: C[S](=O)=O + [c]1cnc(Cc2ccccc2)cn1 | 316.6
- C-H: CS(=O)(=O)c1cnc([CH]c2ccccc2)cn1 + [H] | 350.8
- C-C: CS(=O)(=O)c1cn[c]cn1 + [CH2]c1ccccc1 | 372.1
- C-C: [CH2]c1cnc(S(C)(=O)=O)cn1 + [c]1ccccc1 | 383.6
- C-H: [CH2]S(=O)(=O)c1cnc(Cc2ccccc2)cn1 + [H] | 438.7
- C-H: CS(=O)(=O)c1cnc(Cc2ccccc2)[c]n1 + [H] | 452.5
- C-H: CS(=O)(=O)c1[c]nc(Cc2ccccc2)cn1 + [H] | 460.5
- C-H: CS(=O)(=O)c1cnc(Cc2[c]cccc2)cn1 + [H] | 471.5
- C-H: CS(=O)(=O)c1cnc(Cc2c[c]ccc2)cn1 + [H] | 471.6
- C-H: CS(=O)(=O)c1cnc(Cc2cc[c]cc2)cn1 + [H] | 473.0